Electron affinities of radicals (computed, isolated molecules, 298.15 K, machine-learned potential, ±1.8 kJ/mol)

| radical | anion | electron affinity (kJ/mol) |
| --- | --- | --- |
| CCC1=NN=N[N]1 | CCc1nnn[n-]1 | 375 |